Calculated conformers (isolated molecules, atoms numbered as in the SMILES, hydrogens last, machine-learned potential, ±0.1 kcal/mol)

**COC(=C=O)CB(O)O**

conformer  shape                                                                                       relative energy (kcal/mol)
1          C1-O2-C3-C4 -7°; O2-C3-C6-B7 51°; C3-C6-B7-O8 159°; C6-B7-O8-H15 178°; C6-B7-O9-H16 -1°     0.00
2          C1-O2-C3-C4 -3°; O2-C3-C6-B7 53°; C3-C6-B7-O8 160°; C6-B7-O8-H15 -3°; C6-B7-O9-H16 -2°      2.77
3          C1-O2-C3-C4 -1°; O2-C3-C6-B7 -63°; C3-C6-B7-O8 -31°; C6-B7-O8-H15 5°; C6-B7-O9-H16 -4°      3.98
4          C1-O2-C3-C4 4°; O2-C3-C6-B7 57°; C3-C6-B7-O8 40°; C6-B7-O8-H15 179°; C6-B7-O9-H16 -178°     5.86
5          C1-O2-C3-C4 12°; O2-C3-C6-B7 59°; C3-C6-B7-O8 -145°; C6-B7-O8-H15 -178°; C6-B7-O9-H16 179°  5.87

**COC(=C=O)CC(F)(F)F**

conformer  shape                                                 relative energy (kcal/mol)
1          C1-O2-C3-C4 -100°; O2-C3-C6-C7 75°; C3-C6-C7-F8 62°   0.00
2          C1-O2-C3-C4 9°; O2-C3-C6-C7 82°; C3-C6-C7-F8 -177°    0.19
3          C1-O2-C3-C4 101°; O2-C3-C6-C7 -158°; C3-C6-C7-F8 62°  1.43

**COC(=C=O)CO**

conformer  shape                                                 relative energy (kcal/mol)
1          C1-O2-C3-C4 102°; O2-C3-C6-O7 73°; C3-C6-O7-H13 61°   0.00
2          C1-O2-C3-C4 -2°; O2-C3-C6-O7 -66°; C3-C6-O7-H13 55°   0.30
3          C1-O2-C3-C4 96°; O2-C3-C6-O7 73°; C3-C6-O7-H13 -170°  0.65